**Computed enthalpies of isomers (isolated molecules, 298.15 K)**

C5H11N3Si (±1.7 kJ/mol)

| isomer | enthalpy above the lowest of these (kJ/mol) |
| --- | --- |
| C[Si](C)(C)n1cncn1 | 0 |
| C[Si](C)(C)n1cnnc1 | 21 |
| C[Si](C)(C)n1nccn1 | 51 |
| C[Si](C)(C)c1ncn[nH]1 | 54 |
| C[Si](C)(C)c1nc[nH]n1 | 63 |
| C[Si](C)(C)n1ccnn1 | 68 |
| C[Si](C)(C)c1nnc[nH]1 | 77 |
| C[Si](C)(C)c1cn[nH]n1 | 115 |
| C[Si](C)(C)c1cnn[nH]1 | 122 |
| C[Si](C)(C)c1c[nH]nn1 | 129 |
| C[Si](C)(C)/C=C/N=[N+]=[N-] | 251 |
| CN(C)c1cc([SiH3])n[nH]1 | 263 |

C15H17ClFNOS (±1.3 kJ/mol)

| isomer | enthalpy above the lowest of these (kJ/mol) |
| --- | --- |
| O=C(Nc1ccc2c(c1)[C@@H](Cl)CC2)[C@H]1CCS[C@H](F)C1 | 0 |
| O=C(Nc1ccc2c(c1)[C@@H](Cl)CC2)[C@@H]1CCS[C@@H](F)C1 | 0 |
| O=C(Nc1ccc2c(c1)[C@@H](Cl)CC2)[C@@H]1CCS[C@H](F)C1 | 6 |
| O=C(Nc1ccc2c(c1)[C@@H](Cl)CC2)[C@H]1CCS[C@@H](F)C1 | 7 |

C5H9NO4S (±0.9 kJ/mol)

| isomer | enthalpy above the lowest of these (kJ/mol) |
| --- | --- |
| CS(=O)(=O)/C=N/CCC(=O)O | 0 |
| CS(=O)(=O)/C=N\CCC(=O)O | 10 |

C11H14O2 (±1 kJ/mol)

| isomer | enthalpy above the lowest of these (kJ/mol) |
| --- | --- |
| OCC/C=C/c1cccc(CO)c1 | 0 |
| OCC/C=C\c1cccc(CO)c1 | 10 |

C19H24N2OS2 (±4 kJ/mol)

| isomer | enthalpy above the lowest of these (kJ/mol) |
| --- | --- |
| CSc1cccc(COc2ccnc(CSC3CCNCC3)c2)c1 | 0 |
| OC[C@@]12NCS[C@@H]1[C@@H](CC#Cc1ccccn1)C[C@H]1CSCC[C@H]12 | 112 |
| Nc1cccc(CCOC#C[C@@H]2SC[C@@H]3SCN[C@@]34CCC[C@H]24)c1 | 159 |

C8H12O3 (±0.9 kJ/mol)

| isomer | enthalpy above the lowest of these (kJ/mol) |
| --- | --- |
| CC(C)/C(O)=C/C(=O)CC=O | 0 |
| CC(C)/C(O)=C\C(=O)CC=O | 44 |

C7H10N4O2S (±1 kJ/mol)

| isomer | enthalpy above the lowest of these (kJ/mol) |
| --- | --- |
| CS(=O)(=O)[C@@H](c1cnncn1)[C@H]1CN1 | 0 |
| CS(=O)(=O)[C@@H](c1cnncn1)[C@@H]1CN1 | 1 |

C7H10ClNO2 (±0.9 kJ/mol)

| isomer | enthalpy above the lowest of these (kJ/mol) |
| --- | --- |
| NC(=O)[C@@H]1C[C@@H](Cl)CCC1=O | 0 |
| NC(=O)[C@@H]1C[C@H](Cl)CCC1=O | 4 |